## Acidities, computed (isolated molecules, 298.15 K, from a machine-learned potential, ±0.02 eV)

### CSc1cccc(OC[N+](=O)[O-])c1

ion formed,atom,deprotonation enthalpy (eV)
CSc1cccc(O[CH-][N+](=O)[O-])c1,C,15.030

### CC(=O)N(C)Cc1ccc(F)cc1

ion formed,atom,deprotonation enthalpy (eV)
[CH2-]C(=O)N(C)Cc1ccc(F)cc1,C,16.026